**Proton affinities (calculated, isolated molecules, 298.15 K, ±0.5 kcal/mol)**

**O=C(O)c1csc(-c2ccccc2)n1**

ion formed: atom | proton affinity (kcal/mol)
- O=C(O)c1csc(-c2ccccc2)[nH+]1: N | 220.7
- OC(=[OH+])c1csc(-c2ccccc2)n1: O | 205.7
- O=C([OH2+])c1csc(-c2ccccc2)n1: O | 185.7

**O=C(NCCO)NCC1CC1**

- OCCNC(=[OH+])NCC1CC1: O | 230.7

**O=C(O)CCC(=O)OO[N+](=O)[O-]**

- O=C(CCC(O)=[OH+])OO[N+](=O)[O-]: O | 197.7

**O=CCOC(=O)NCC1CC1**

- O=CCOC(=[OH+])NCC1CC1: O | 211.5
- O=CC[OH+]C(=O)NCC1CC1: O | 188.1

**C=Cc1snnc1C**

- C=Cc1sn[nH+]c1C: N | 214.5
- C=Cc1s[nH+]nc1C: N | 209.5

**CN(C)c1conn1**

- C[NH+](C)c1conn1: N | 207.7
- CN(C)c1co[nH+]n1: N | 195.9